## Calculated conformers of FC(F)(F)Oc1cc2ccncc2s1 (gas phase, atoms numbered as in the SMILES, hydrogens last, from a machine-learned potential, ±0.004 eV)

conformer,shape,energy above the lowest (eV)
1,F1-C2-O5-C6 -61°; C2-O5-C6-C7 0°,0.000
2,F1-C2-O5-C6 -55°; C2-O5-C6-C7 111°,0.003